**Calculated geometry and vibrations of O[C@H](C[SiH3])[C@@H]1CO1, C4H10O2Si (gas phase, Å, at the energy minimum)**

Frequencies (harmonic, cm-1): 65, 96, 144, 162, 238, 273, 360, 464, 467, 535, 622, 645, 746, 822, 847, 871, 946, 952, 964, 975, 996, 1039, 1095, 1136, 1162, 1178, 1191, 1224, 1279, 1313, 1383, 1411, 1445, 1463, 1530, 2242, 2248, 2279, 2989, 3036, 3089, 3127, 3139, 3226, 3787
Zero-point energy: 354.1 kJ/mol
Entropy at 298.15 K (vibrations below 60 cm^-1 counted as 60): 380.2 J/(mol K)
Rotational constants (GHz): 6.034, 1.054, 0.995

17
C4H10O2Si
O 1.445 -0.039 -0.159
C 0.107 -0.385 -0.461
C -0.757 0.840 -0.222
Si -0.096 2.366 -1.099
C -0.337 -1.560 0.375
C 0.192 -1.777 1.716
O 0.670 -2.551 0.600
H 1.951 -0.859 -0.159
H 0.032 -0.678 -1.516
H -0.818 1.039 0.851
H -1.772 0.644 -0.573
H -1.159 3.392 -1.133
H 1.076 2.932 -0.412
H 0.262 2.013 -2.487
H -1.313 -1.965 0.129
H 0.910 -1.073 2.113
H -0.391 -2.339 2.433